Reaction energies, computed (isolated molecules, 298.15 K, machine-learned potential, ±3 kJ/mol)

reaction: ΔH (kJ/mol) | Gibbs energy of reaction (kJ/mol) | log10 K
- CS(=O)(=O)C1CCCC(S)N1 + ClCl → O=S(=O)(CCl)C1CCCC(S)N1 + Cl: -93.9 | -91.1 | 16.0
- CS(=O)(=O)C1CCCC(S)N1 + ClCl → CS(=O)(=O)C1CCCC(S)(Cl)N1 + Cl: -128.3 | -124.7 | 21.9
- CSC1CCCC(Br)N1 + N → CSC1CCCC(N)N1 + Br: 16.5 | 19.0 | -3.3
- CSC1CCCC(Br)N1 → CSC1CCC=CN1 + Br: 66.3 | 19.9 | -3.5
- CSC1CCCC(C(=O)O)N1 → CSC1CCCCN1 + O=C=O: -18.5 | -63.3 | 11.1
- CSC1CCCC(C(=O)O)N1 + ClCl → CSC1CCCC(Cl)(C(=O)O)N1 + Cl: -113.5 | -110.1 | 19.3
- CSC1CCCC(C(C)(C)C)N1 + C → CC + CSC1CCCC(C(C)C)N1: 19.0 | 12.5 | -2.2
- CSC1CCCC(C(C)(C)C)N1 + ClCl → CSC1CC(Cl)CC(C(C)(C)C)N1 + Cl: -131.8 | -130.5 | 22.9
- CSC1CCCC(C(C)=O)N1 + O → CSC1CCCC(C(C)(O)O)N1: -33.3 | 16.5 | -2.9
- CSC1CCCC(C(C)=O)N1 + [H][H] → CSC1CCCC(C(C)O)N1: -62.7 | -24.0 | 4.2
- CSC1CCCC(C(C)C)N1 + OO → CC(C)C1CCCC(S(C)=O)N1 + O: -223.2 | -216.9 | 38.0
- CSC1CCCC(C(C)C)N1 + ClCl → CSC1CCC(Cl)C(C(C)C)N1 + Cl: -136.2 | -132.9 | 23.3
- CSC1CCCC(C(F)(F)F)N1 + ClCl → CSC1CCC(Cl)C(C(F)(F)F)N1 + Cl: -115.5 | -112.8 | 19.8
- CSC1CCCC(C(F)(F)F)N1 + C → CSC1CCCC(C)N1 + FC(F)F: 29.4 | 21.8 | -3.8
- CSC1CCCC(C)N1 + ClCl → CSC1CCCC(CCl)N1 + Cl: -117.6 | -116.1 | 20.3
- CSC1CCCC(C)N1 + OO → CC1CCCC(S(C)=O)N1 + O: -220.1 | -212.6 | 37.2
- CSC1CCCC(C2CC2)N1 + [H][H] → CSC1CCCC(C(C)C)N1: -147.6 | -114.4 | 20.0
- CSC1CCCC(C2CC2)N1 + ClCl → CSC1CCC(Cl)C(C2CC2)N1 + Cl: -125.9 | -123.0 | 21.5
- CSC1CCCC(C=O)N1 + C#N → CSC1CCCC(C(O)C#N)N1: -65.0 | -17.9 | 3.1
- CSC1CCCC(C=O)N1 + OO → CSC1CCCC(C(=O)O)N1 + O: -367.7 | -361.5 | 63.3
- CSC1CCCC(CO)N1 → C=C1CCCC(SC)N1 + O: 22.4 | -24.5 | 4.3
- CSC1CCCC(CO)N1 + C → CO + CSC1CCCC(C)N1: 27.8 | 19.3 | -3.4
- CSC1CCCC(Cc2ccccc2)N1 + ClCl → CSC1CCCC(Cc2ccccc2Cl)N1 + Cl: -114.7 | -112.6 | 19.7
- CSC1CCCC(Cc2ccccc2)N1 + ClCl → CSC1CCCC(C(Cl)c2ccccc2)N1 + Cl: -113.0 | -111.2 | 19.5